# Computed reaction enthalpies from bond strengths (gas phase, 298.15 K, bond dissociation enthalpies in kJ/mol, from a machine-learned potential, ±2 kJ/mol)

NC(=O)c1c[nH]c(C(=O)O)n1 + [H][H] → O=C(O)c1ncc[nH]1 + NC=O: ΔH 4 kJ/mol
  broken: C-C in NC(=O)c1c[nH]c(C(=O)O)n1 458, H-H in [H][H] 435
  formed: C-H in O=C(O)c1ncc[nH]1 496, C-H in NC=O 393